Geometry (calculated, isolated molecules, Å, at the energy minimum):

**C#C/C=C/c1cccc(OC)c1, C11H10O**

22
C11H10O
C 2.324 4.532 -0.434
C 1.807 3.442 -0.379
C 1.217 2.148 -0.342
C 0.335 1.778 0.603
C -0.315 0.473 0.720
C -1.160 0.249 1.804
C -1.794 -0.983 1.958
C -1.593 -1.994 1.039
C -0.747 -1.775 -0.055
O -0.614 -2.825 -0.907
C 0.236 -2.645 -2.022
C -0.112 -0.553 -0.217
H 2.773 5.493 -0.475
H 1.519 1.461 -1.122
H 0.074 2.504 1.365
H -1.319 1.038 2.526
H -2.446 -1.151 2.803
H -2.073 -2.956 1.138
H 0.208 -3.579 -2.573
H -0.118 -1.835 -2.661
H 1.261 -2.438 -1.707
H 0.537 -0.385 -1.062

Rotational constants (GHz): 1.684, 0.490, 0.381

**C#C/C=C/c1cccc([N+](=O)[O-])c1, C10H7NO2**

20
C10H7NO2
C 4.706 -0.774 -1.600
C 3.618 -0.658 -1.087
C 2.349 -0.531 -0.459
C 1.303 0.064 -1.057
C -0.028 0.240 -0.476
C -0.965 1.022 -1.159
C -2.240 1.237 -0.647
C -2.612 0.672 0.564
C -1.676 -0.109 1.228
N -2.056 -0.726 2.509
O -1.234 -1.443 3.060
O -3.171 -0.482 2.943
C -0.404 -0.340 0.740
H 5.660 -0.873 -2.055
H 2.264 -0.934 0.542
H 1.442 0.467 -2.053
H -0.685 1.469 -2.103
H -2.944 1.848 -1.192
H -3.590 0.817 0.992
H 0.264 -0.967 1.308

Rotational constants (GHz): 1.629, 0.403, 0.323

**C#C/C=C\c1cccc([N+](=O)[O-])c1, C10H7NO2**

20
C10H7NO2
C -0.036 1.098 3.473
C 0.684 1.413 2.555
C 1.568 1.828 1.523
C 1.578 1.418 0.239
C 0.711 0.460 -0.448
C 0.946 0.229 -1.810
C 0.172 -0.663 -2.540
C -0.865 -1.353 -1.927
C -1.088 -1.117 -0.578
N -2.181 -1.841 0.090
O -2.356 -1.632 1.281
O -2.847 -2.608 -0.589
C -0.333 -0.234 0.173
H -0.682 0.803 4.263
H 2.312 2.556 1.818
H 2.340 1.859 -0.391
H 1.751 0.760 -2.299
H 0.375 -0.822 -3.589
H -1.487 -2.053 -2.460
H -0.563 -0.100 1.216

Rotational constants (GHz): 1.147, 0.644, 0.412

**C#CC/C=C/c1cccc(B(O)O)c1, C11H11BO2**

25
C11H11BO2
C -1.491 0.903 -5.337
C -1.468 0.056 -4.480
C -1.415 -0.962 -3.429
C -0.403 -0.630 -2.368
C -0.708 -0.547 -1.070
C 0.217 -0.242 0.028
C 1.601 -0.133 -0.149
C 2.427 0.171 0.922
C 1.885 0.367 2.189
C 0.509 0.258 2.406
B -0.140 0.464 3.814
O -1.491 0.332 3.926
O 0.563 0.768 4.946
C -0.302 -0.048 1.308
H -1.519 1.645 -6.094
H -2.402 -1.071 -2.977
H -1.167 -1.921 -3.890
H 0.607 -0.453 -2.715
H -1.740 -0.706 -0.773
H 2.038 -0.292 -1.126
H 3.494 0.253 0.771
H 2.557 0.603 3.005
H -1.786 0.473 4.827
H 1.506 0.846 4.807
H -1.371 -0.134 1.460

Rotational constants (GHz): 1.660, 0.255, 0.230

**C#CC/C=C/c1cccc(C=C)c1, C13H12**

25
C13H12
C 0.877 3.737 2.695
C 0.806 2.607 3.108
C 0.722 1.235 3.600
C 0.483 0.198 2.536
C 0.352 0.453 1.233
C 0.119 -0.545 0.181
C 0.297 -1.920 0.387
C 0.048 -2.818 -0.638
C -0.375 -2.363 -1.884
C -0.546 -1.000 -2.122
C -0.981 -0.562 -3.454
C -1.120 0.699 -3.876
C -0.292 -0.107 -1.076
H 0.942 4.735 2.340
H -0.074 1.174 4.346
H 1.646 0.994 4.133
H 0.412 -0.818 2.905
H 0.401 1.486 0.903
H 0.644 -2.285 1.343
H 0.191 -3.877 -0.472
H -0.564 -3.068 -2.683
H -1.199 -1.365 -4.149
H -0.914 1.549 -3.241
H -1.447 0.906 -4.884
H -0.425 0.956 -1.231

Rotational constants (GHz): 1.433, 0.390, 0.308

**C#CC/C=C\c1cccc(C=C)c1, C13H12**

25
C13H12
C 1.427 -3.216 1.303
C 0.654 -2.916 0.428
C -0.294 -2.527 -0.618
C -1.645 -2.156 -0.063
C -2.108 -0.913 0.114
C -1.380 0.342 -0.129
C -2.058 1.434 -0.687
C -1.391 2.625 -0.926
C -0.044 2.747 -0.602
C 0.651 1.681 -0.028
C 2.069 1.850 0.313
C 2.892 0.900 0.768
C -0.037 0.487 0.211
H 2.105 -3.496 2.070
H -0.411 -3.363 -1.308
H 0.124 -1.695 -1.184
H -2.297 -2.985 0.184
H -3.132 -0.805 0.454
H -3.107 1.337 -0.934
H -1.918 3.462 -1.361
H 0.475 3.680 -0.786
H 2.463 2.849 0.163
H 2.569 -0.120 0.927
H 3.923 1.130 0.990
H 0.471 -0.332 0.701

Rotational constants (GHz): 1.041, 0.657, 0.419